# Conformers of C1C[C@H]2CC[C@H]3CC[C@H]3C[C@H]2CCO1, calculated (gas phase, atoms numbered as in the SMILES, hydrogens last, machine-learned potential, ±0.1 kcal/mol)

conformer,shape,ΔE (kcal/mol)
1,differs in other angles,0.00
2,differs in other angles,0.26
3,differs in other angles,1.64
4,differs in other angles,5.59